Conformers, computed (gas phase, atoms numbered as in the SMILES, hydrogens last, from a machine-learned potential, ±0.1 kcal/mol):

**C[C@@H](CCO[C@@H]1SCC[C@@H]1C(=O)NC1(O)CC1)[C@@H]1CCNCN1**

{"conformer": "1", "shape": "C1-C2-C3-C4 -137°; C2-C3-C4-O5 59°; C3-C4-O5-C6 -173°; C4-O5-C6-S7 -120°; C9-C10-C11-O12 -165°; C2 on C18 equatorial; hydrogen bond O15-H···N23 1.85 Å", "energy_above_the_lowest_kcal_per_mol": 0.00}
{"conformer": "2", "shape": "C1-C2-C3-C4 -65°; C2-C3-C4-O5 -170°; C3-C4-O5-C6 -80°; C4-O5-C6-S7 -103°; C9-C10-C11-O12 125°; C2 on C18 equatorial; hydrogen bond N13-H···O5 2.10 Å; hydrogen bond O15-H···O12 2.10 Å", "energy_above_the_lowest_kcal_per_mol": 0.62}
{"conformer": "3", "shape": "C1-C2-C3-C4 -175°; C2-C3-C4-O5 172°; C3-C4-O5-C6 177°; C4-O5-C6-S7 -72°; C9-C10-C11-O12 172°; C2 on C18 equatorial; hydrogen bond O15-H···O12 2.25 Å", "energy_above_the_lowest_kcal_per_mol": 4.09}
{"conformer": "4", "shape": "C1-C2-C3-C4 73°; C2-C3-C4-O5 90°; C3-C4-O5-C6 -154°; C4-O5-C6-S7 -60°; C9-C10-C11-O12 96°; hydrogen bond N13-H···O5 1.98 Å; hydrogen bond O15-H···O12 2.19 Å", "energy_above_the_lowest_kcal_per_mol": 6.49}
{"conformer": "5", "shape": "C1-C2-C3-C4 179°; C2-C3-C4-O5 170°; C3-C4-O5-C6 -178°; C4-O5-C6-S7 -71°; C9-C10-C11-O12 3°; hydrogen bond O15-H···O12 2.27 Å", "energy_above_the_lowest_kcal_per_mol": 9.88}

**C[C@@H](CCO[C@@H]1SCC[C@@H]1C(=O)NC1(O)CC1)[C@H]1CCNCN1**

{"conformer": "1", "shape": "C1-C2-C3-C4 66°; C2-C3-C4-O5 81°; C3-C4-O5-C6 -169°; C4-O5-C6-S7 -69°; C9-C10-C11-O12 -163°; hydrogen bond O15-H···N21 1.77 Å", "energy_above_the_lowest_kcal_per_mol": 0.00}
{"conformer": "2", "shape": "C1-C2-C3-C4 -159°; C2-C3-C4-O5 -70°; C3-C4-O5-C6 -67°; C4-O5-C6-S7 -61°; C9-C10-C11-O12 128°; hydrogen bond N13-H···O5 2.19 Å; hydrogen bond O15-H···N21 1.86 Å", "energy_above_the_lowest_kcal_per_mol": 0.18}
{"conformer": "3", "shape": "C1-C2-C3-C4 -174°; C2-C3-C4-O5 50°; C3-C4-O5-C6 86°; C4-O5-C6-S7 -74°; C9-C10-C11-O12 -2°; C2 on C18 equatorial; hydrogen bond N13-H···O5 1.96 Å; hydrogen bond O15-H···O12 2.25 Å", "energy_above_the_lowest_kcal_per_mol": 0.69}
{"conformer": "4", "shape": "C1-C2-C3-C4 -80°; C2-C3-C4-O5 -180°; C3-C4-O5-C6 -84°; C4-O5-C6-S7 -80°; C9-C10-C11-O12 168°; C2 on C18 equatorial; hydrogen bond O15-H···O12 2.25 Å", "energy_above_the_lowest_kcal_per_mol": 2.93}
{"conformer": "5", "shape": "C1-C2-C3-C4 80°; C2-C3-C4-O5 -68°; C3-C4-O5-C6 -153°; C4-O5-C6-S7 58°; C9-C10-C11-O12 -8°; C2 on C18 equatorial; hydrogen bond O15-H···O5 1.92 Å", "energy_above_the_lowest_kcal_per_mol": 5.77}

**C[C@@H](CCO[C@@H]1SCC[C@H]1C(=O)NC1(O)CC1)[C@@H]1CCNCN1**

{"conformer": "1", "shape": "C1-C2-C3-C4 -80°; C2-C3-C4-O5 -68°; C3-C4-O5-C6 -77°; C4-O5-C6-S7 -67°; C9-C10-C11-O12 13°; C2 on C18 equatorial; hydrogen bond N13-H···O5 2.29 Å; hydrogen bond O15-H···O12 2.26 Å", "energy_above_the_lowest_kcal_per_mol": 0.00}
{"conformer": "2", "shape": "C1-C2-C3-C4 179°; C2-C3-C4-O5 175°; C3-C4-O5-C6 -80°; C4-O5-C6-S7 -67°; C9-C10-C11-O12 -4°; C2 on C18 equatorial; hydrogen bond O15-H···O12 2.24 Å", "energy_above_the_lowest_kcal_per_mol": 4.05}
{"conformer": "3", "shape": "C1-C2-C3-C4 45°; C2-C3-C4-O5 56°; C3-C4-O5-C6 66°; C4-O5-C6-S7 -164°; C9-C10-C11-O12 72°; C2 on C18 equatorial; hydrogen bond O15-H···O12 2.24 Å", "energy_above_the_lowest_kcal_per_mol": 5.94}
{"conformer": "4", "shape": "C1-C2-C3-C4 -56°; C2-C3-C4-O5 -40°; C3-C4-O5-C6 -64°; C4-O5-C6-S7 -78°; C9-C10-C11-O12 -137°; hydrogen bond O15-H···N23 1.86 Å", "energy_above_the_lowest_kcal_per_mol": 7.21}

**C[C@@H](CCOc1cncnc1)Nc1nnon1**

{"conformer": "1", "shape": "C1-C2-C3-C4 -174°; C2-C3-C4-O5 -75°; C3-C4-O5-C6 176°; C4-O5-C6-C7 -178°; C1-C2-N12-C13 78°", "energy_above_the_lowest_kcal_per_mol": 0.00}
{"conformer": "2", "shape": "C1-C2-C3-C4 49°; C2-C3-C4-O5 60°; C3-C4-O5-C6 178°; C4-O5-C6-C7 4°; C1-C2-N12-C13 163°", "energy_above_the_lowest_kcal_per_mol": 0.38}
{"conformer": "3", "shape": "C1-C2-C3-C4 62°; C2-C3-C4-O5 -76°; C3-C4-O5-C6 177°; C4-O5-C6-C7 3°; C1-C2-N12-C13 157°", "energy_above_the_lowest_kcal_per_mol": 1.05}
{"conformer": "4", "shape": "C1-C2-C3-C4 -171°; C2-C3-C4-O5 179°; C3-C4-O5-C6 -179°; C4-O5-C6-C7 -1°; C1-C2-N12-C13 72°", "energy_above_the_lowest_kcal_per_mol": 1.08}
{"conformer": "5", "shape": "C1-C2-C3-C4 -56°; C2-C3-C4-O5 -56°; C3-C4-O5-C6 179°; C4-O5-C6-C7 3°; C1-C2-N12-C13 71°", "energy_above_the_lowest_kcal_per_mol": 1.12}

**C[C@@](CCS(N)(=O)=O)(c1ccccc1)S(=O)(=O)Nc1cccnc1**

{"conformer": "1", "shape": "C1-C2-C3-C4 -60°; C2-C3-C4-S5 175°; C3-C4-S5-N6 -65°; C4-S5-N6-H32 -114°; C1-C2-C9-C10 -179°", "energy_above_the_lowest_kcal_per_mol": 0.00}
{"conformer": "2", "shape": "C1-C2-C3-C4 43°; C2-C3-C4-S5 65°; C3-C4-S5-N6 46°; C4-S5-N6-H32 128°; C1-C2-C9-C10 5°", "energy_above_the_lowest_kcal_per_mol": 0.12}
{"conformer": "3", "shape": "C1-C2-C3-C4 -64°; C2-C3-C4-S5 168°; C3-C4-S5-N6 177°; C4-S5-N6-H32 120°; C1-C2-C9-C10 -179°", "energy_above_the_lowest_kcal_per_mol": 0.64}
{"conformer": "4", "shape": "C1-C2-C3-C4 -56°; C2-C3-C4-S5 179°; C3-C4-S5-N6 65°; C4-S5-N6-H32 109°; C1-C2-C9-C10 180°", "energy_above_the_lowest_kcal_per_mol": 1.20}
{"conformer": "5", "shape": "C1-C2-C3-C4 66°; C2-C3-C4-S5 178°; C3-C4-S5-N6 -66°; C4-S5-N6-H32 124°; C1-C2-C9-C10 18°", "energy_above_the_lowest_kcal_per_mol": 2.00}

**C[C@@](CCSC1CCCC1)(NN)c1ccnnc1NC1NCCN1**

{"conformer": "1", "shape": "C1-C2-C3-C4 65°; C2-C3-C4-S5 178°; C3-C4-S5-C6 -59°; C4-S5-C6-C7 -164°; C1-C2-N11-N12 68°", "energy_above_the_lowest_kcal_per_mol": 0.00}
{"conformer": "2", "shape": "C1-C2-C3-C4 -45°; C2-C3-C4-S5 -163°; C3-C4-S5-C6 -63°; C4-S5-C6-C7 -46°; C1-C2-N11-N12 -178°", "energy_above_the_lowest_kcal_per_mol": 1.06}
{"conformer": "3", "shape": "C1-C2-C3-C4 174°; C2-C3-C4-S5 169°; C3-C4-S5-C6 59°; C4-S5-C6-C7 175°; C1-C2-N11-N12 -66°; hydrogen bond N21-H···N17 2.30 Å; hydrogen bond N24-H···N17 2.25 Å", "energy_above_the_lowest_kcal_per_mol": 1.35}
{"conformer": "4", "shape": "C1-C2-C3-C4 -87°; C2-C3-C4-S5 62°; C3-C4-S5-C6 80°; C4-S5-C6-C7 -82°; C1-C2-N11-N12 63°", "energy_above_the_lowest_kcal_per_mol": 1.51}
{"conformer": "5", "shape": "C1-C2-C3-C4 -57°; C2-C3-C4-S5 -163°; C3-C4-S5-C6 -61°; C4-S5-C6-C7 -59°; C1-C2-N11-N12 52°", "energy_above_the_lowest_kcal_per_mol": 3.74}